# Computed geometry and vibrations (isolated molecules, Å, at the energy minimum)

## CCc1cc(C(C)C)nc(S)n1, C9H14N2S

26
CCc1cc(C(C)C)nc(S)n1
C -1.7779 -0.1326 0.8202
C 0.2527 -0.7044 -0.0028
H 1.6622 0.9200 -0.1323
C 1.3787 -2.8663 0.4981
H 2.1245 -1.2992 -0.7652
H 1.2580 -3.1184 -2.2323
H -0.3793 -2.8063 -1.6378
C 0.5913 -2.3539 -1.8349
C -0.2502 1.5312 0.6546
H -0.3848 3.5655 -1.2206
H 2.0568 -3.6265 0.1115
C 0.6628 0.6153 0.1434
H 1.1483 3.1325 0.7177
C 0.0732 2.9850 0.8177
S -3.4131 -0.5715 1.2923
H -0.2172 3.2858 1.8244
H 0.4279 -3.3386 0.7399
H -1.7515 3.6686 -0.1085
N -1.4867 1.1546 0.9983
H -0.4743 4.8900 -0.0572
H 1.8029 -2.4619 1.4166
C 1.1649 -1.7721 -0.5449
H -3.2665 -1.8588 0.9632
N -0.9838 -1.0867 0.3386
C -0.6802 3.8317 -0.2062
H 0.4612 -1.5828 -2.5936

Vibrational wavenumbers, cm⁻¹: 29, 36, 97, 135, 150, 163, 196, 226, 253, 268, 279, 305, 322, 329, 394, 441, 482, 544, 616, 662, 698, 795, 808, 851, 876, 898, 925, 936, 955, 980, 1001, 1021, 1089, 1094, 1110, 1137, 1170, 1209, 1220, 1280, 1311, 1325, 1349, 1367, 1398, 1408, 1412, 1428, 1454, 1490, 1493, 1499, 1505, 1508, 1517, 1523, 1587, 1625, 2721, 3038, 3039, 3044, 3045, 3055, 3101, 3115, 3117, 3123, 3125, 3129, 3136, 3199
Zero-point energy: 5.900 eV
Entropy at 298.15 K (vibrations below 60 cm^-1 counted as 60): 472.2 J/(mol K)
Rotational constants (GHz): 0.923, 0.611, 0.412

## CCc1cc(C)nc(CN)n1, C8H13N3

24
CCc1cc(C)nc(CN)n1
N 0.9959 -0.7974 -3.4563
C 0.8382 -1.4784 -2.1833
C 0.1770 -0.6813 -1.0816
H -3.1339 1.4352 -1.4799
H 2.0984 -0.3949 3.8198
N 0.5349 -0.9784 0.1697
H 2.4664 -0.5916 2.1023
C -1.3389 0.9044 -0.4708
H 1.8539 0.9506 2.7039
H 0.3045 -1.6901 2.6889
H -1.5183 1.2178 1.6539
H 1.8063 -1.8157 -1.8209
H -0.3359 -0.1477 3.2542
H 0.1158 -0.3611 -3.7015
C -1.0291 0.6683 0.8623
H -2.8134 2.4010 -0.0273
C 1.7825 -0.1312 2.8122
C -0.0729 -0.2991 1.1485
H 1.6565 -0.0382 -3.3517
H 0.2353 -2.3760 -2.3404
C -2.3581 1.9167 -0.8875
H -1.8911 2.6732 -1.5161
C 0.3563 -0.6101 2.5506
N -0.7303 0.2240 -1.4490

Vibrational wavenumbers, cm⁻¹: 25, 38, 62, 120, 152, 186, 198, 214, 267, 288, 313, 366, 480, 538, 550, 565, 642, 679, 789, 800, 874, 901, 913, 933, 976, 1012, 1020, 1049, 1062, 1094, 1094, 1140, 1177, 1200, 1225, 1288, 1335, 1351, 1388, 1396, 1408, 1416, 1429, 1469, 1485, 1485, 1490, 1496, 1505, 1518, 1601, 1638, 1678, 3041, 3044, 3053, 3055, 3100, 3119, 3122, 3127, 3135, 3144, 3196, 3500, 3579
Zero-point energy: 5.612 eV
Entropy at 298.15 K (vibrations below 60 cm^-1 counted as 60): 450.0 J/(mol K)
Rotational constants (GHz): 1.405, 0.850, 0.565

## CCc1cc(OC)nc(NC(C)=O)n1, C9H13N3O2

27
CCc1cc(OC)nc(NC(C)=O)n1
C -0.7035 -0.3550 1.0610
H -1.7215 1.7553 3.5888
C 0.1039 2.0523 -2.4594
H -1.7621 2.2311 -1.4253
C -0.8613 2.8129 -1.6010
C 2.2359 -3.4421 -0.9425
H -1.8023 -0.6392 2.8571
H -0.0889 1.1442 3.3125
O 0.5156 2.4810 -3.5178
N 0.9637 -1.1403 -0.9542
H -0.2258 -2.2500 1.9804
C -1.0357 1.3839 2.8297
C -0.0829 -1.5798 1.1481
H 1.6842 -3.4605 -1.8788
H 2.6214 -4.4270 -0.7055
H 1.1954 0.3815 -2.7035
H 3.0460 -2.7214 -1.0199
H -1.0901 3.7378 -2.1194
H -0.8575 2.1770 2.1065
C 0.7601 -1.9259 0.0831
H -2.5696 0.4147 1.6723
C -1.6163 0.1549 2.1348
N 0.5586 0.8062 -2.0474
O 1.3708 -3.1097 0.1458
N -0.5127 0.4714 0.0092
H -0.4276 3.0137 -0.6245
C 0.3023 0.0332 -0.9302

Vibrational wavenumbers, cm⁻¹: 33, 45, 68, 91, 122, 153, 178, 191, 195, 220, 231, 251, 292, 327, 366, 400, 483, 537, 565, 573, 640, 694, 704, 720, 764, 798, 806, 851, 860, 931, 994, 1006, 1038, 1066, 1069, 1087, 1097, 1126, 1184, 1191, 1228, 1265, 1298, 1325, 1352, 1368, 1408, 1416, 1430, 1457, 1480, 1482, 1489, 1496, 1498, 1505, 1509, 1518, 1550, 1625, 1650, 1761, 3045, 3052, 3062, 3070, 3099, 3123, 3134, 3144, 3148, 3177, 3177, 3229, 3607
Zero-point energy: 6.021 eV
Entropy at 298.15 K (vibrations below 60 cm^-1 counted as 60): 498.6 J/(mol K)
Rotational constants (GHz): 0.770, 0.536, 0.325

## CCc1cc(SC)nc(S(C)(=O)=O)n1, C8H12N2O2S2

26
CCc1cc(SC)nc(S(C)(=O)=O)n1
C 0.0479 -0.2450 1.8734
O -2.4863 2.0554 -0.7641
H -2.1373 0.9381 3.3832
H 0.2455 -2.0824 -2.5905
C 0.8162 -1.1927 1.1793
N -0.5119 0.7874 1.2485
H -1.4139 0.9458 5.0132
H 2.2995 -2.6712 -0.3938
H 0.0987 -3.3622 -1.3850
H -0.6895 1.9142 3.7021
C 0.9730 -1.0250 -0.1808
H 2.4558 -1.4207 -1.6258
C -0.2866 0.8412 -0.0596
N 0.4049 0.0232 -0.8227
H 1.2686 -2.0263 1.6971
C -1.2118 0.9950 3.9464
S -0.1748 -0.4299 3.5888
H 1.3775 -3.4384 -2.5995
H -1.0443 2.9751 -3.0154
O -0.4780 3.4355 -0.2902
C 0.8079 -2.7676 -1.9595
C -0.5791 2.1195 -2.5302
S -1.0710 2.2565 -0.8441
H 0.5019 2.1755 -2.5973
C 1.7392 -1.9890 -1.0322
H -0.9521 1.1881 -2.9414

Vibrational wavenumbers, cm⁻¹: 21, 38, 69, 87, 102, 138, 152, 174, 185, 212, 221, 263, 268, 283, 300, 333, 356, 426, 462, 524, 540, 558, 628, 676, 737, 770, 791, 803, 866, 882, 890, 976, 980, 984, 989, 1001, 1017, 1088, 1097, 1154, 1180, 1237, 1282, 1307, 1336, 1354, 1362, 1381, 1384, 1411, 1452, 1453, 1462, 1465, 1480, 1490, 1505, 1517, 1554, 1624, 3046, 3056, 3067, 3070, 3102, 3127, 3135, 3168, 3174, 3174, 3196, 3200
Zero-point energy: 5.443 eV
Entropy at 298.15 K (vibrations below 60 cm^-1 counted as 60): 520.5 J/(mol K)
Rotational constants (GHz): 0.583, 0.480, 0.285

## CCc1nc(C#N)cc(OC(C)=O)n1, C9H9N3O2

23
CCc1nc(C#N)cc(OC(C)=O)n1
H -2.7620 -0.1808 3.4898
C -0.7305 0.0847 2.9552
H -1.7444 -1.5760 3.8094
C -0.8034 -0.6705 -3.4678
O 0.1196 0.8681 3.2583
N 1.5225 0.5742 -1.4556
C 2.0758 0.3422 -0.2589
C 0.1951 0.4824 -1.5063
H -1.3806 1.2525 -2.6807
H -1.6240 -0.1375 4.8599
H 0.2055 1.2438 -3.4726
C -0.0247 -0.0359 0.6888
C -1.7822 -0.4898 3.8476
H 1.8268 -0.1472 1.8286
H 0.1017 -1.2551 -3.6268
N -0.6054 0.1829 -0.4696
C 1.3535 0.0257 0.8780
O -0.8928 -0.4079 1.6807
H -1.2905 -0.5274 -4.4301
N 4.6660 0.4967 -0.0885
H -1.4732 -1.2381 -2.8239
C -0.4677 0.6787 -2.8325
C 3.5149 0.4342 -0.1829

Vibrational wavenumbers, cm⁻¹: 25, 31, 60, 89, 93, 118, 139, 166, 223, 248, 292, 318, 329, 397, 428, 475, 551, 578, 589, 598, 658, 687, 742, 799, 812, 869, 900, 935, 978, 1004, 1028, 1052, 1072, 1095, 1116, 1174, 1220, 1239, 1293, 1335, 1375, 1406, 1412, 1434, 1451, 1479, 1486, 1490, 1507, 1518, 1605, 1618, 1837, 2293, 3046, 3069, 3074, 3118, 3131, 3141, 3145, 3188, 3260
Zero-point energy: 4.701 eV
Entropy at 298.15 K (vibrations below 60 cm^-1 counted as 60): 492.7 J/(mol K)
Rotational constants (GHz): 0.853, 0.499, 0.330

## CCc1nc(C(=O)O)cc(C(F)(F)F)n1, C8H7F3N2O2

22
CCc1nc(C(=O)O)cc(C(F)(F)F)n1
H -3.1619 0.0529 -0.1646
C 0.8962 -1.3993 -0.2793
H -2.0524 -0.5416 2.0077
C -0.5356 0.0921 0.6831
N -0.1944 -1.1825 0.4531
F 1.1452 2.8902 -1.7461
C 1.2225 0.8995 -0.5082
O 0.4232 -3.7114 0.0395
H 2.5494 -0.5832 -1.3910
N 0.1400 1.1471 0.2211
O 2.2214 -3.1618 -1.1641
C -1.7747 0.3646 1.4743
F 2.3824 2.8698 0.0160
H -2.6251 1.7260 0.0245
C 1.9486 2.1333 -1.0036
C 1.6707 -0.3763 -0.8025
C 1.2613 -2.8422 -0.5217
C -2.9118 0.8245 0.5626
F 3.0042 1.8018 -1.7483
H -0.2570 -3.1880 0.4972
H -3.8022 1.0407 1.1489
H -1.5500 1.1437 2.2014

Vibrational wavenumbers, cm⁻¹: 22, 26, 66, 88, 125, 149, 169, 181, 239, 281, 293, 325, 337, 414, 421, 514, 529, 558, 600, 613, 680, 718, 724, 737, 792, 803, 828, 877, 919, 934, 1008, 1023, 1070, 1094, 1146, 1183, 1202, 1218, 1238, 1274, 1296, 1337, 1375, 1408, 1434, 1455, 1464, 1490, 1508, 1519, 1614, 1643, 1843, 3047, 3072, 3118, 3132, 3140, 3247, 3633
Zero-point energy: 4.165 eV
Entropy at 298.15 K (vibrations below 60 cm^-1 counted as 60): 487.7 J/(mol K)
Rotational constants (GHz): 0.711, 0.456, 0.299